## Conformers (computed, gas phase, atoms numbered as in the SMILES, hydrogens last, machine-learned potential, ±0.4 kJ/mol)

### NC(=O)/C=N\OC(=O)Cc1ccc(F)cc1

conformer: shape | ΔE (kJ/mol)
1: H17-N1-C2-O3 0°; N1-C2-C4-N5 -1°; C4-N5-O6-C7 176°; N5-O6-C7-O8 178°; O6-C7-C9-C10 -78° | 0.0
2: H17-N1-C2-O3 0°; N1-C2-C4-N5 1°; C4-N5-O6-C7 -175°; N5-O6-C7-O8 -178°; O6-C7-C9-C10 76° | 0.1
3: H17-N1-C2-O3 175°; N1-C2-C4-N5 11°; C4-N5-O6-C7 -168°; N5-O6-C7-O8 5°; O6-C7-C9-C10 -37° | 0.1

### NC(=O)c1ccnc(CCc2ncc3cncnc3n2)c1

1: H22-N1-C2-O3 -6°; N1-C2-C4-C5 -152°; N7-C8-C9-C10 68°; C8-C9-C10-C11 65°; C9-C10-C11-N12 -175° | 0.0
2: H22-N1-C2-O3 162°; N1-C2-C4-C5 152°; N7-C8-C9-C10 -67°; C8-C9-C10-C11 -63°; C9-C10-C11-N12 173° | 0.1
3: H22-N1-C2-O3 -7°; N1-C2-C4-C5 -154°; N7-C8-C9-C10 155°; C8-C9-C10-C11 -59°; C9-C10-C11-N12 -72° | 5.5

### C[P@](C[Si](C)(C)C)n1cccn1

1: C1-P2-C3-Si4 -167°; P2-C3-Si4-C5 -45°; C1-P2-N8-C9 -130° | 0.0
2: C1-P2-C3-Si4 -169°; P2-C3-Si4-C5 -169°; C1-P2-N8-C9 -128° | 0.1
3: C1-P2-C3-Si4 89°; P2-C3-Si4-C5 67°; C1-P2-N8-C9 -131° | 6.6
4: C1-P2-C3-Si4 -172°; P2-C3-Si4-C5 -173°; C1-P2-N8-C9 49° | 12.8

### CSc1nc(CO)co1

1: C1-S2-C3-N4 1°; N4-C5-C6-O7 -56°; C5-C6-O7-H15 48° | 0.0
2: C1-S2-C3-N4 -1°; N4-C5-C6-O7 -180°; C5-C6-O7-H15 -179° | 4.6
3: C1-S2-C3-N4 -175°; N4-C5-C6-O7 -54°; C5-C6-O7-H15 48° | 6.7
4: C1-S2-C3-N4 -180°; N4-C5-C6-O7 -180°; C5-C6-O7-H15 180° | 11.3

### O=[N+]([O-])c1ccc(CCCB(O)O)cc1

1: O1-N2-C4-C5 -1°; C6-C7-C8-C9 103°; C7-C8-C9-C10 -59°; C8-C9-C10-B11 -63°; C9-C10-B11-O12 -21° | 0.0
2: O1-N2-C4-C5 -179°; C6-C7-C8-C9 103°; C7-C8-C9-C10 -64°; C8-C9-C10-B11 -178°; C9-C10-B11-O12 -177° | 1.6
3: O1-N2-C4-C5 1°; C6-C7-C8-C9 -97°; C7-C8-C9-C10 64°; C8-C9-C10-B11 -77°; C9-C10-B11-O12 147° | 9.4
4: O1-N2-C4-C5 1°; C6-C7-C8-C9 -85°; C7-C8-C9-C10 180°; C8-C9-C10-B11 179°; C9-C10-B11-O12 110° | 14.7

### COC(=N)Cc1ccco1

1: C1-O2-C3-N4 0°; O2-C3-C5-C6 -173°; C3-C5-C6-C7 -101° | 0.0
2: C1-O2-C3-N4 -1°; O2-C3-C5-C6 -104°; C3-C5-C6-C7 -6° | 7.6
3: C1-O2-C3-N4 -1°; O2-C3-C5-C6 -77°; C3-C5-C6-C7 1° | 7.8